Electron affinities of radicals, computed (isolated molecules, 298.15 K, ±0.02 eV):

radical	anion	electron affinity (eV)
[CH2]C(=O)OC(=O)C[Si](C)(C)C	[CH2-]C(=O)OC(=O)C[Si](C)(C)C	2.469
CC(=O)OC(=O)[CH][Si](C)(C)C	CC(=O)OC(=O)[CH-][Si](C)(C)C	2.793